**Computed reaction energies (isolated molecules, 298.15 K, machine-learned potential, ±0.6 kcal/mol)**

reaction: type, reaction enthalpy (kcal/mol), Gibbs energy of reaction (kcal/mol)
CCC1CCSN1 + chlorine (ClCl) -> ClCCC1CCSN1 + hydrogen chloride (Cl): chlorination of a saturated carbon, -29.0, -28.4
CCC1CCSN1 + chlorine (ClCl) -> CCC1NSCC1Cl + hydrogen chloride (Cl): chlorination of a saturated carbon, -30.8, -29.9
CCC1CCSN1 + methane (C) -> ethane (CC) + CC1CCSN1: exchange of groups with methane, 2.6, 1.8
CCCC=CC[N+](=O)[O-] + 1,3-butadiene (C=CC=C) -> CCCC1CC=CCC1C[N+](=O)[O-]: Diels-Alder reaction with 1,3-butadiene, -39.6, -23.9
CCCC=CC[N+](=O)[O-] + water (O) -> CCCC(O)CC[N+](=O)[O-]: addition of water to the C=C bond, -11.5, -0.1
CCCC=CC[N+](=O)[O-] + chlorine (ClCl) -> CCCC=CC(Cl)[N+](=O)[O-] + hydrogen chloride (Cl): chlorination of a saturated carbon, -24.9, -24.5
CCCC=CC[N+](=O)[O-] + methane (C) -> CC=CCCC + nitromethane (C[N+](=O)[O-]): exchange of groups with methane, 3.7, 0.9
CCCC=CC[N+](=O)[O-] + hydrogen ([H][H]) -> CCCCCC[N+](=O)[O-]: hydrogenation of the C=C bond, -29.4, -20.8
CCCC=CC[N+](=O)[O-] + chlorine (ClCl) -> O=[N+]([O-])CC=CCCCCl + hydrogen chloride (Cl): chlorination of a saturated carbon, -28.8, -27.9
CCCC=CC[N+](=O)[O-] + hydrogen bromide (Br) -> CCCCC(Br)C[N+](=O)[O-]: addition of hydrogen bromide to the C=C bond, -16.4, -5.6
CCCC=CC[N+](=O)[O-] + hydrogen bromide (Br) -> CCCC(Br)CC[N+](=O)[O-]: addition of hydrogen bromide to the C=C bond, -18.7, -7.3
C=C(C)C(CO)=NO + bromine (BrBr) -> CC(Br)(CBr)C(CO)=NO: addition of bromine to the C=C bond, -25.5, -13.8
C=C(C)C(CO)=NO + methane (C) -> C=C(C)C=NO + ethanol (CCO): exchange of groups with methane, 3.7, 1.1
C=C(C)C(CO)=NO + hydrogen bromide (Br) -> CC(C)(Br)C(CO)=NO: addition of hydrogen bromide to the C=C bond, -16.5, -5.4
C=C(C)C(CO)=NO + chlorine (ClCl) -> C=C(CCl)C(CO)=NO + hydrogen chloride (Cl): chlorination of a saturated carbon, -26.4, -25.9
C=C(C)C(CO)=NO + hydrogen chloride (Cl) -> CC(CCl)C(CO)=NO: addition of hydrogen chloride to the C=C bond, -11.3, -0.6
C=C(C)C(CO)=NO + chlorine (ClCl) -> C=C(C)C(=NO)C(O)Cl + hydrogen chloride (Cl): chlorination of a saturated carbon, -31.0, -30.3
C=C(C)C(CO)=NO -> C=C(C)C(C=O)=NO + hydrogen ([H][H]): loss of hydrogen from the alcohol, 20.3, 11.2
C=C(C)C(CO)=NO + water (O) -> CC(CO)C(CO)=NO: addition of water to the C=C bond, -6.8, 5.0
O=C(S)CC1CC1 + methane (C) -> ethylcyclopropane (CCC1CC1) + O=CS: exchange of groups with methane, 9.7, 8.0
O=C(S)CC1CC1 + hydrogen ([H][H]) -> CCCCC(=O)S: opening of the three-membered ring with hydrogen, -36.9, -29.0
O=C(S)CC1CC1 + methane (C) -> CC(=O)S + methylcyclopropane (CC1CC1): exchange of groups with methane, 2.5, 0.0
O=C(S)CC1CC1 + chlorine (ClCl) -> O=C(S)CC1CC1Cl + hydrogen chloride (Cl): chlorination of a saturated carbon, -28.1, -27.3
O=C(S)CC1CC1 + chlorine (ClCl) -> O=C(S)C(Cl)C1CC1 + hydrogen chloride (Cl): chlorination of a saturated carbon, -27.8, -27.0
O=C(S)CC1CC1 + hydrogen ([H][H]) -> CC(C)CC(=O)S: opening of the three-membered ring with hydrogen, -38.5, -30.4
C#CC1=CC2CCC1C2 + hydrogen bromide (Br) -> C#CC1(Br)CC2CCC1C2: addition of hydrogen bromide to the C=C bond, -15.8, -4.7
C#CC1=CC2CCC1C2 + chlorine (ClCl) -> C#CC1=CC2CC1CC2Cl + hydrogen chloride (Cl): chlorination of a saturated carbon, -31.1, -30.6
C#CC1=CC2CCC1C2 + water (O) -> C#CC1(O)CC2CCC1C2: addition of water to the C=C bond, -10.9, 0.6
C#CC1=CC2CCC1C2 + hydrogen ([H][H]) -> C#CC1CC2CCC1C2: hydrogenation of the C=C bond, -28.9, -20.1
C#CC1=CC2CCC1C2 + hydrogen bromide (Br) -> C#CC1C2CCC(C2)C1Br: addition of hydrogen bromide to the C=C bond, -17.7, -6.9
C#CC1=CC2CCC1C2 + methane (C) -> acetylene (C#C) + CC1=CC2CCC1C2: exchange of groups with methane, 8.8, 8.8
C#CC1=CC2CCC1C2 + water (O) -> C#CC1C2CCC(C2)C1O: addition of water to the C=C bond, -11.0, 0.3
C#CC1=CC2CCC1C2 + chlorine (ClCl) -> C#CC1=CC2CC(Cl)C1C2 + hydrogen chloride (Cl): chlorination of a saturated carbon, -30.9, -30.4
CC(=O)CCC[N+](=O)[O-] + methylamine (CN) -> CN=C(C)CCC[N+](=O)[O-] + water (O): imine formation with methylamine, -0.4, 0.6
CC(=O)CCC[N+](=O)[O-] + water (O) -> CC(O)(O)CCC[N+](=O)[O-]: hydration of the carbonyl group, -4.5, 8.2
CC(=O)CCC[N+](=O)[O-] + 3 hydrogen ([H][H]) -> CC(=O)CCCN + 2 water (O): reduction of the nitro group with hydrogen, -102.2, -98.6
CC(=O)CCC[N+](=O)[O-] + hydrogen ([H][H]) -> CC(O)CCC[N+](=O)[O-]: hydrogenation of the C=O bond, -13.0, -4.0
CC(=O)CCC[N+](=O)[O-] + hydrogen cyanide (C#N) -> CC(O)(C#N)CCC[N+](=O)[O-]: addition of hydrogen cyanide to the carbonyl group, -8.7, 2.7
CC(=O)CCC[N+](=O)[O-] + methane (C) -> 2-butanone (CCC(C)=O) + CC[N+](=O)[O-]: exchange of groups with methane, 4.1, 0.9
CC(=O)CCC[N+](=O)[O-] + hydroxylamine (NO) -> CC(CCC[N+](=O)[O-])=NO + water (O): oxime formation, -9.1, -8.0
CC(=O)CCC[N+](=O)[O-] + methanol (CO) -> COC(C)(O)CCC[N+](=O)[O-]: addition of methanol to the carbonyl group, -9.5, 5.0
C#CC(N)(C#N)CF + methane (C) -> C#CC(C)(N)CF + hydrogen cyanide (C#N): exchange of groups with methane, 0.9, 0.7
C#CC(N)(C#N)CF + chlorine (ClCl) -> C#CC(N)(C#N)C(F)Cl + hydrogen chloride (Cl): chlorination of a saturated carbon, -27.9, -27.2
C#CC(N)(C#N)CF + methane (C) -> C#CC(C)(N)C#N + fluoromethane (CF): exchange of groups with methane, 3.6, 2.4
C#CC(N)(C#N)CF + water (O) -> C#CC(N)(CF)C(N)=O: addition of water to the C≡N bond, -24.4, -12.9
C#CC(N)(C#N)CF + hydrogen ([H][H]) -> C=CC(N)(C#N)CF: hydrogenation of the C#C bond to C=C, -45.7, -36.6
COC1C(F)CC1C#N + methane (C) -> hydrogen cyanide (C#N) + COC1C(C)CC1F: exchange of groups with methane, 8.0, 7.6
COC1C(F)CC1C#N + chlorine (ClCl) -> COC1C(F)CC1(Cl)C#N + hydrogen chloride (Cl): chlorination of a saturated carbon, -24.8, -24.1
COC1C(F)CC1C#N + hydrogen ([H][H]) -> COCC(F)CCC#N: opening of the four-membered ring with hydrogen, -30.1, -22.2
COC1C(F)CC1C#N + hydrogen ([H][H]) -> COC(CC#N)C(C)F: opening of the four-membered ring with hydrogen, -32.8, -25.7
COC1C(F)CC1C#N + chlorine (ClCl) -> COC1C(C#N)CC1(F)Cl + hydrogen chloride (Cl): chlorination of a saturated carbon, -30.4, -29.5
COC1C(F)CC1C#N + water (O) -> COC1C(F)CC1C(N)=O: addition of water to the C≡N bond, -19.2, -8.0